**Bonds broken and formed, computed (gas phase, 298.15 K, bond dissociation enthalpies in kJ/mol, ±2 kJ/mol)**

CC(=O)Nc1cccc(NCBr)c1 + hydrogen, [H][H] -> Nc1cccc(NCBr)c1 + acetaldehyde, CC=O
Broken: N-C in CC(=O)Nc1cccc(NCBr)c1 350, H-H in hydrogen, [H][H] 435
Formed: N-H in Nc1cccc(NCBr)c1 383, C-H in acetaldehyde, CC=O 373
ΔH = 785 - 756 = 29 kJ/mol